Computed enthalpies of isomers (isolated molecules, 298.15 K)

C11H14N4O5S2 (±1.3 kJ/mol):

{"isomer": "CS[C@H](c1cncnc1)c1c(S(=O)(=O)[C@@H](C)O)noc1NO", "relative_enthalpy_kj_per_mol": 0}
{"isomer": "CS[C@H](c1cncnc1)c1c(S(=O)(=O)[C@H](C)O)noc1NO", "relative_enthalpy_kj_per_mol": 4}

C12H15NO3 (±3 kJ/mol):

{"isomer": "CC(=O)NCOC(=O)CCc1ccccc1", "relative_enthalpy_kj_per_mol": 0}
{"isomer": "CC(=O)CCOC(=O)Cc1ccc(N)cc1", "relative_enthalpy_kj_per_mol": 54}
{"isomer": "Cc1ccc(CC(=O)O/N=C/CCO)cc1", "relative_enthalpy_kj_per_mol": 234}
{"isomer": "CC(C)CC(=O)O/N=C\\Oc1ccccc1", "relative_enthalpy_kj_per_mol": 257}
{"isomer": "COCCC(=O)O/N=C/c1ccc(C)cc1", "relative_enthalpy_kj_per_mol": 272}

C16H28FN3O2 (±1.3 kJ/mol):

{"isomer": "N[C@H]1C[C@H](NC[C@H]2C[C@]34[C@H](CCO[C@H]3O2)C[C@H]4N)CC[C@H]1F", "relative_enthalpy_kj_per_mol": 0}
{"isomer": "N[C@H]1C[C@H](NC[C@H]2C[C@]34[C@@H](CCO[C@@H]3O2)C[C@H]4N)CC[C@H]1F", "relative_enthalpy_kj_per_mol": 4}
{"isomer": "N[C@H]1C[C@H](NC[C@H]2C[C@]34[C@H](CCO[C@H]3O2)C[C@H]4N)CC[C@@H]1F", "relative_enthalpy_kj_per_mol": 5}
{"isomer": "N[C@H]1C[C@H](NC[C@H]2C[C@]34[C@@H](CCO[C@@H]3O2)C[C@@H]4N)CC[C@H]1F", "relative_enthalpy_kj_per_mol": 20}

C6H13Cl (±1.4 kJ/mol):

{"isomer": "CCC[C@H](C)CCl", "relative_enthalpy_kj_per_mol": 0}
{"isomer": "CC(C)CCCCl", "relative_enthalpy_kj_per_mol": 1}

C6H10N2O2 (±0.8 kJ/mol):

{"isomer": "N#C[C@](N)(CO)C[C@H]1CO1", "relative_enthalpy_kj_per_mol": 0}
{"isomer": "N#C[C@](N)(CO)C[C@@H]1CO1", "relative_enthalpy_kj_per_mol": 2}

C21H27N3 (±1.4 kJ/mol):

{"isomer": "c1cc2ncnc(CC[C@H]3CC[C@@H]4[C@H]3C[C@@H]3CCCC[C@H]34)c2cn1", "relative_enthalpy_kj_per_mol": 0}
{"isomer": "c1cc2ncnc(CC[C@H]3CC[C@H]4[C@H]5CCCC[C@H]5C[C@H]34)c2cn1", "relative_enthalpy_kj_per_mol": 41}
{"isomer": "c1cc2ncnc(CC[C@H]3CC[C@H]4[C@@H]5CCCC[C@H]5C[C@H]34)c2cn1", "relative_enthalpy_kj_per_mol": 41}
{"isomer": "c1cc2ncnc(CC[C@H]3CC[C@@H]4[C@H]5CCCC[C@H]5C[C@@H]34)c2cn1", "relative_enthalpy_kj_per_mol": 47}

C12H19N5OS (±1.2 kJ/mol):

{"isomer": "C1CC[C@H]2[C@H](C1)CS[C@@H]1NCC[C@@]12Oc1nnn[nH]1", "relative_enthalpy_kj_per_mol": 0}
{"isomer": "C1CC[C@H]2[C@H](C1)CS[C@H]1NCC[C@]21Oc1nnn[nH]1", "relative_enthalpy_kj_per_mol": 1}
{"isomer": "C1CC[C@H]2[C@H](C1)CS[C@H]1NCC[C@@]21Oc1nnn[nH]1", "relative_enthalpy_kj_per_mol": 4}
{"isomer": "C1CC[C@H]2[C@H](C1)CS[C@@H]1NCC[C@]12Oc1nnn[nH]1", "relative_enthalpy_kj_per_mol": 18}

C9H12O3 (±2 kJ/mol):

{"isomer": "OCC(CO)Oc1ccccc1", "relative_enthalpy_kj_per_mol": 0}
{"isomer": "COCOc1cccc(CO)c1", "relative_enthalpy_kj_per_mol": 26}
{"isomer": "CC(=O)CC(=O)C(=O)C1CCC1", "relative_enthalpy_kj_per_mol": 36}
{"isomer": "C=C/C=C(\\CC(C)=O)C(=O)CO", "relative_enthalpy_kj_per_mol": 39}
{"isomer": "COCc1cccc(OOC)c1", "relative_enthalpy_kj_per_mol": 278}